Effects of one substituent, calculated (isolated molecules, 298.15 K, ±0.03 eV):

Bond dissociation enthalpy

{"substituent": "formyl", "molecule": "CN(C)c1ccc2ccc(C=O)cc2n1", "product": "CN(C)c1c[c]c2ccc(C=O)cc2n1 + [H]", "bond_dissociation_enthalpy_ev": 4.877}
{"substituent": "carboxy", "molecule": "CN(C)c1ccc2ccc(C(=O)O)cc2n1", "product": "CN(C)c1c[c]c2ccc(C(=O)O)cc2n1 + [H]", "bond_dissociation_enthalpy_ev": 4.875}
{"substituent": "cyano", "molecule": "CN(C)c1ccc2ccc(C#N)cc2n1", "product": "CN(C)c1c[c]c2ccc(C#N)cc2n1 + [H]", "bond_dissociation_enthalpy_ev": 4.882}
{"substituent": "cyclopropyl", "molecule": "CN(C)c1ccc2ccc(C3CC3)cc2n1", "product": "CN(C)c1c[c]c2ccc(C3CC3)cc2n1 + [H]", "bond_dissociation_enthalpy_ev": 4.861}
{"substituent": "ethynyl", "molecule": "C#Cc1ccc2ccc(N(C)C)nc2c1", "product": "C#Cc1ccc2[c]cc(N(C)C)nc2c1 + [H]", "bond_dissociation_enthalpy_ev": 4.871}
{"substituent": "methyl", "molecule": "Cc1ccc2ccc(N(C)C)nc2c1", "product": "Cc1ccc2[c]cc(N(C)C)nc2c1 + [H]", "bond_dissociation_enthalpy_ev": 4.862}
{"substituent": "aminomethyl", "molecule": "CN(C)c1ccc2ccc(CN)cc2n1", "product": "CN(C)c1c[c]c2ccc(CN)cc2n1 + [H]", "bond_dissociation_enthalpy_ev": 4.862}
{"substituent": "H", "molecule": "CN(C)c1ccc2ccccc2n1", "product": "CN(C)c1c[c]c2ccccc2n1 + [H]", "bond_dissociation_enthalpy_ev": 4.865}
{"substituent": "isopropyl", "molecule": "CC(C)c1ccc2ccc(N(C)C)nc2c1", "product": "CC(C)c1ccc2[c]cc(N(C)C)nc2c1 + [H]", "bond_dissociation_enthalpy_ev": 4.862}
{"substituent": "amino", "molecule": "CN(C)c1ccc2ccc(N)cc2n1", "product": "CN(C)c1c[c]c2ccc(N)cc2n1 + [H]", "bond_dissociation_enthalpy_ev": 4.858}
{"substituent": "fluoro", "molecule": "CN(C)c1ccc2ccc(F)cc2n1", "product": "CN(C)c1c[c]c2ccc(F)cc2n1 + [H]", "bond_dissociation_enthalpy_ev": 4.870}
{"substituent": "tert-butyl", "molecule": "CN(C)c1ccc2ccc(C(C)(C)C)cc2n1", "product": "CN(C)c1c[c]c2ccc(C(C)(C)C)cc2n1 + [H]", "bond_dissociation_enthalpy_ev": 4.863}
{"substituent": "dimethylamino", "molecule": "CN(C)c1ccc2ccc(N(C)C)nc2c1", "product": "CN(C)c1ccc2[c]cc(N(C)C)nc2c1 + [H]", "bond_dissociation_enthalpy_ev": 4.861}
{"substituent": "methylsulfonyl", "molecule": "CN(C)c1ccc2ccc(S(C)(=O)=O)cc2n1", "product": "CN(C)c1c[c]c2ccc(S(C)(=O)=O)cc2n1 + [H]", "bond_dissociation_enthalpy_ev": 4.882}
{"substituent": "methoxy", "molecule": "COc1ccc2ccc(N(C)C)nc2c1", "product": "COc1ccc2[c]cc(N(C)C)nc2c1 + [H]", "bond_dissociation_enthalpy_ev": 4.864}
{"substituent": "acetamido", "molecule": "CC(=O)Nc1ccc2ccc(N(C)C)nc2c1", "product": "CC(=O)Nc1ccc2[c]cc(N(C)C)nc2c1 + [H]", "bond_dissociation_enthalpy_ev": 4.869}
{"substituent": "nitro", "molecule": "CN(C)c1ccc2ccc([N+](=O)[O-])cc2n1", "product": "CN(C)c1c[c]c2ccc([N+](=O)[O-])cc2n1 + [H]", "bond_dissociation_enthalpy_ev": 4.884}
{"substituent": "hydroxy", "molecule": "CN(C)c1ccc2ccc(O)cc2n1", "product": "CN(C)c1c[c]c2ccc(O)cc2n1 + [H]", "bond_dissociation_enthalpy_ev": 4.865}
{"substituent": "mercapto", "molecule": "CN(C)c1ccc2ccc(S)cc2n1", "product": "CN(C)c1c[c]c2ccc(S)cc2n1 + [H]", "bond_dissociation_enthalpy_ev": 4.869}
{"substituent": "bromo", "molecule": "CN(C)c1ccc2ccc(Br)cc2n1", "product": "CN(C)c1c[c]c2ccc(Br)cc2n1 + [H]", "bond_dissociation_enthalpy_ev": 4.874}
{"substituent": "methoxycarbonyl", "molecule": "COC(=O)c1ccc2ccc(N(C)C)nc2c1", "product": "COC(=O)c1ccc2[c]cc(N(C)C)nc2c1 + [H]", "bond_dissociation_enthalpy_ev": 4.873}
{"substituent": "vinyl", "molecule": "C=Cc1ccc2ccc(N(C)C)nc2c1", "product": "C=Cc1ccc2[c]cc(N(C)C)nc2c1 + [H]", "bond_dissociation_enthalpy_ev": 4.867}
{"substituent": "trifluoromethyl", "molecule": "CN(C)c1ccc2ccc(C(F)(F)F)cc2n1", "product": "CN(C)c1c[c]c2ccc(C(F)(F)F)cc2n1 + [H]", "bond_dissociation_enthalpy_ev": 4.878}
{"substituent": "acetoxy", "molecule": "CC(=O)Oc1ccc2ccc(N(C)C)nc2c1", "product": "CC(=O)Oc1ccc2[c]cc(N(C)C)nc2c1 + [H]", "bond_dissociation_enthalpy_ev": 4.870}
{"substituent": "carbamoyl", "molecule": "CN(C)c1ccc2ccc(C(N)=O)cc2n1", "product": "CN(C)c1c[c]c2ccc(C(N)=O)cc2n1 + [H]", "bond_dissociation_enthalpy_ev": 4.876}
{"substituent": "methylthio", "molecule": "CSc1ccc2ccc(N(C)C)nc2c1", "product": "CSc1ccc2[c]cc(N(C)C)nc2c1 + [H]", "bond_dissociation_enthalpy_ev": 4.867}
{"substituent": "acetyl", "molecule": "CC(=O)c1ccc2ccc(N(C)C)nc2c1", "product": "CC(=O)c1ccc2[c]cc(N(C)C)nc2c1 + [H]", "bond_dissociation_enthalpy_ev": 4.875}
{"substituent": "chloro", "molecule": "CN(C)c1ccc2ccc(Cl)cc2n1", "product": "CN(C)c1c[c]c2ccc(Cl)cc2n1 + [H]", "bond_dissociation_enthalpy_ev": 4.872}
{"substituent": "ethyl", "molecule": "CCc1ccc2ccc(N(C)C)nc2c1", "product": "CCc1ccc2[c]cc(N(C)C)nc2c1 + [H]", "bond_dissociation_enthalpy_ev": 4.862}
{"substituent": "hydroxymethyl", "molecule": "CN(C)c1ccc2ccc(CO)cc2n1", "product": "CN(C)c1c[c]c2ccc(CO)cc2n1 + [H]", "bond_dissociation_enthalpy_ev": 4.867}

{"substituent": "methylsulfonyl", "molecule": "C#CN1CC(S(C)(=O)=O)CC1=O", "product": "C#CN1[CH]C(S(C)(=O)=O)CC1=O + [H]", "bond_dissociation_enthalpy_ev": 4.035}
{"substituent": "trifluoromethyl", "molecule": "C#CN1CC(C(F)(F)F)CC1=O", "product": "C#CN1[CH]C(C(F)(F)F)CC1=O + [H]", "bond_dissociation_enthalpy_ev": 4.095}
{"substituent": "ethynyl", "molecule": "C#CC1CC(=O)N(C#C)C1", "product": "C#CC1[CH]N(C#C)C(=O)C1 + [H]", "bond_dissociation_enthalpy_ev": 4.155}
{"substituent": "acetoxy", "molecule": "C#CN1CC(OC(C)=O)CC1=O", "product": "C#CN1[CH]C(OC(C)=O)CC1=O + [H]", "bond_dissociation_enthalpy_ev": 4.082}
{"substituent": "hydroxymethyl", "molecule": "C#CN1CC(CO)CC1=O", "product": "C#CN1[CH]C(CO)CC1=O + [H]", "bond_dissociation_enthalpy_ev": 4.129}
{"substituent": "chloro", "molecule": "C#CN1CC(Cl)CC1=O", "product": "C#CN1[CH]C(Cl)CC1=O + [H]", "bond_dissociation_enthalpy_ev": 4.005}
{"substituent": "fluoro", "molecule": "C#CN1CC(F)CC1=O", "product": "C#CN1[CH]C(F)CC1=O + [H]", "bond_dissociation_enthalpy_ev": 4.072}
{"substituent": "methoxycarbonyl", "molecule": "C#CN1CC(C(=O)OC)CC1=O", "product": "C#CN1[CH]C(C(=O)OC)CC1=O + [H]", "bond_dissociation_enthalpy_ev": 4.090}
{"substituent": "hydroxy", "molecule": "C#CN1CC(O)CC1=O", "product": "C#CN1[CH]C(O)CC1=O + [H]", "bond_dissociation_enthalpy_ev": 4.085}
{"substituent": "cyclopropyl", "molecule": "C#CN1CC(C2CC2)CC1=O", "product": "C#CN1[CH]C(C2CC2)CC1=O + [H]", "bond_dissociation_enthalpy_ev": 4.109}
{"substituent": "aminomethyl", "molecule": "C#CN1CC(CN)CC1=O", "product": "C#CN1[CH]C(CN)CC1=O + [H]", "bond_dissociation_enthalpy_ev": 4.098}
{"substituent": "nitro", "molecule": "C#CN1CC([N+](=O)[O-])CC1=O", "product": "C#CN1[CH]C([N+](=O)[O-])CC1=O + [H]", "bond_dissociation_enthalpy_ev": 4.014}
{"substituent": "ethyl", "molecule": "C#CN1CC(CC)CC1=O", "product": "C#CN1[CH]C(CC)CC1=O + [H]", "bond_dissociation_enthalpy_ev": 4.104}
{"substituent": "H", "molecule": "C#CN1CCCC1=O", "product": "C#CN1[CH]CCC1=O + [H]", "bond_dissociation_enthalpy_ev": 4.101}
{"substituent": "benzyl", "molecule": "C#CN1CC(Cc2ccccc2)CC1=O", "product": "C#CN1[CH]C(Cc2ccccc2)CC1=O + [H]", "bond_dissociation_enthalpy_ev": 4.110}
{"substituent": "dimethylamino", "molecule": "C#CN1CC(N(C)C)CC1=O", "product": "C#CN1[CH]C(N(C)C)CC1=O + [H]", "bond_dissociation_enthalpy_ev": 4.113}
{"substituent": "carbamoyl", "molecule": "C#CN1CC(C(N)=O)CC1=O", "product": "C#CN1[CH]C(C(N)=O)CC1=O + [H]", "bond_dissociation_enthalpy_ev": 4.113}
{"substituent": "methylthio", "molecule": "C#CN1CC(SC)CC1=O", "product": "C#CN1[CH]C(SC)CC1=O + [H]", "bond_dissociation_enthalpy_ev": 4.015}
{"substituent": "formyl", "molecule": "C#CN1CC(C=O)CC1=O", "product": "C#CN1[CH]C(C=O)CC1=O + [H]", "bond_dissociation_enthalpy_ev": 4.096}
{"substituent": "methoxy", "molecule": "C#CN1CC(OC)CC1=O", "product": "C#CN1[CH]C(OC)CC1=O + [H]", "bond_dissociation_enthalpy_ev": 4.078}
{"substituent": "amino", "molecule": "C#CN1CC(N)CC1=O", "product": "C#CN1[CH]C(N)CC1=O + [H]", "bond_dissociation_enthalpy_ev": 4.108}
{"substituent": "carboxy", "molecule": "C#CN1CC(C(=O)O)CC1=O", "product": "C#CN1[CH]C(C(=O)O)CC1=O + [H]", "bond_dissociation_enthalpy_ev": 4.090}
{"substituent": "mercapto", "molecule": "C#CN1CC(S)CC1=O", "product": "C#CN1[CH]C(S)CC1=O + [H]", "bond_dissociation_enthalpy_ev": 4.036}
{"substituent": "acetyl", "molecule": "C#CN1CC(C(C)=O)CC1=O", "product": "C#CN1[CH]C(C(C)=O)CC1=O + [H]", "bond_dissociation_enthalpy_ev": 4.062}
{"substituent": "tert-butyl", "molecule": "C#CN1CC(C(C)(C)C)CC1=O", "product": "C#CN1[CH]C(C(C)(C)C)CC1=O + [H]", "bond_dissociation_enthalpy_ev": 4.067}
{"substituent": "cyano", "molecule": "C#CN1CC(C#N)CC1=O", "product": "C#CN1[CH]C(C#N)CC1=O + [H]", "bond_dissociation_enthalpy_ev": 4.144}
{"substituent": "acetamido", "molecule": "C#CN1CC(NC(C)=O)CC1=O", "product": "C#CN1[CH]C(NC(C)=O)CC1=O + [H]", "bond_dissociation_enthalpy_ev": 4.159}
{"substituent": "phenyl", "molecule": "C#CN1CC(c2ccccc2)CC1=O", "product": "C#CN1[CH]C(c2ccccc2)CC1=O + [H]", "bond_dissociation_enthalpy_ev": 4.093}
{"substituent": "bromo", "molecule": "C#CN1CC(Br)CC1=O", "product": "C#CN1[CH]C(Br)CC1=O + [H]", "bond_dissociation_enthalpy_ev": 3.922}
{"substituent": "vinyl", "molecule": "C#CN1CC(C=C)CC1=O", "product": "C#CN1[CH]C(C=C)CC1=O + [H]", "bond_dissociation_enthalpy_ev": 4.119}
{"substituent": "methyl", "molecule": "C#CN1CC(C)CC1=O", "product": "C#CN1[CH]C(C)CC1=O + [H]", "bond_dissociation_enthalpy_ev": 4.109}
{"substituent": "isopropyl", "molecule": "C#CN1CC(C(C)C)CC1=O", "product": "C#CN1[CH]C(C(C)C)CC1=O + [H]", "bond_dissociation_enthalpy_ev": 4.117}

Proton affinity

{"substituent": "acetamido", "molecule": "CC(=O)Nc1cccnc1C(F)(F)F", "product": "CC(=O)Nc1ccc[nH+]c1C(F)(F)F", "proton_affinity_ev": 9.372}
{"substituent": "H", "molecule": "FC(F)(F)c1ccccn1", "product": "FC(F)(F)c1cccc[nH+]1", "proton_affinity_ev": 9.185}
{"substituent": "ethyl", "molecule": "CCc1cccnc1C(F)(F)F", "product": "CCc1ccc[nH+]c1C(F)(F)F", "proton_affinity_ev": 9.442}
{"substituent": "bromo", "molecule": "FC(F)(F)c1ncccc1Br", "product": "FC(F)(F)c1[nH+]cccc1Br", "proton_affinity_ev": 9.110}
{"substituent": "cyclopropyl", "molecule": "FC(F)(F)c1ncccc1C1CC1", "product": "FC(F)(F)c1[nH+]cccc1C1CC1", "proton_affinity_ev": 9.525}
{"substituent": "fluoro", "molecule": "Fc1cccnc1C(F)(F)F", "product": "Fc1ccc[nH+]c1C(F)(F)F", "proton_affinity_ev": 8.992}
{"substituent": "benzyl", "molecule": "FC(F)(F)c1ncccc1Cc1ccccc1", "product": "FC(F)(F)c1[nH+]cccc1Cc1ccccc1", "proton_affinity_ev": 9.504}
{"substituent": "methylsulfonyl", "molecule": "CS(=O)(=O)c1cccnc1C(F)(F)F", "product": "CS(=O)(=O)c1ccc[nH+]c1C(F)(F)F", "proton_affinity_ev": 8.989}
{"substituent": "dimethylamino", "molecule": "CN(C)c1cccnc1C(F)(F)F", "product": "CN(C)c1ccc[nH+]c1C(F)(F)F", "proton_affinity_ev": 9.670}
{"substituent": "methylthio", "molecule": "CSc1cccnc1C(F)(F)F", "product": "CSc1ccc[nH+]c1C(F)(F)F", "proton_affinity_ev": 9.469}
{"substituent": "amino", "molecule": "Nc1cccnc1C(F)(F)F", "product": "Nc1ccc[nH+]c1C(F)(F)F", "proton_affinity_ev": 9.526}
{"substituent": "isopropyl", "molecule": "CC(C)c1cccnc1C(F)(F)F", "product": "CC(C)c1ccc[nH+]c1C(F)(F)F", "proton_affinity_ev": 9.487}
{"substituent": "chloro", "molecule": "FC(F)(F)c1ncccc1Cl", "product": "FC(F)(F)c1[nH+]cccc1Cl", "proton_affinity_ev": 9.077}
{"substituent": "4-cyanophenyl", "molecule": "N#Cc1ccc(-c2cccnc2C(F)(F)F)cc1", "product": "N#Cc1ccc(-c2ccc[nH+]c2C(F)(F)F)cc1", "proton_affinity_ev": 9.190}